Computed conformers (isolated molecules, atoms numbered as in the SMILES, hydrogens last, ±0.004 eV):

C#CC/N=C(/C[SiH3])OC

conformer	shape	energy above the lowest (eV)
1	C2-C3-N4-C5 -78°; N4-C5-C6-Si7 0°; N4-C5-O8-C9 179°	0.000
2	C2-C3-N4-C5 -180°; N4-C5-C6-Si7 0°; N4-C5-O8-C9 -180°	0.005
3	C2-C3-N4-C5 -74°; N4-C5-C6-Si7 95°; N4-C5-O8-C9 165°	0.067

C#CC/N=C(\C[Si](C)(C)C)OC

conformer	shape	energy above the lowest (eV)
1	C2-C3-N4-C5 73°; N4-C5-C6-Si7 -114°; C5-C6-Si7-C8 -93°; N4-C5-O11-C12 0°	0.000
2	C2-C3-N4-C5 -77°; N4-C5-C6-Si7 -97°; C5-C6-Si7-C8 60°; N4-C5-O11-C12 0°	0.011
3	C2-C3-N4-C5 178°; N4-C5-C6-Si7 -98°; C5-C6-Si7-C8 179°; N4-C5-O11-C12 0°	0.058

C#CC/N=C(/Cc1ccc(N)cc1)OC

conformer	shape	energy above the lowest (eV)
1	C2-C3-N4-C5 -79°; N4-C5-C6-C7 -105°; C5-C6-C7-C8 -145°; C9-C10-N11-H23 -157°; N4-C5-O14-C15 -176°	0.000
2	C2-C3-N4-C5 -75°; N4-C5-C6-C7 106°; C5-C6-C7-C8 137°; C9-C10-N11-H23 27°; N4-C5-O14-C15 170°	0.021
3	C2-C3-N4-C5 180°; N4-C5-C6-C7 -105°; C5-C6-C7-C8 45°; C9-C10-N11-H23 -156°; N4-C5-O14-C15 -174°	0.025
4	C2-C3-N4-C5 -179°; N4-C5-C6-C7 -103°; C5-C6-C7-C8 47°; C9-C10-N11-H23 -157°; N4-C5-O14-C15 -176°	0.025
5	C2-C3-N4-C5 -177°; N4-C5-C6-C7 -103°; C5-C6-C7-C8 -134°; C9-C10-N11-H23 157°; N4-C5-O14-C15 -175°	0.025

C#CC/N=C(\Cc1ccc(N)cc1)OC

conformer	shape	energy above the lowest (eV)
1	C2-C3-N4-C5 -75°; N4-C5-C6-C7 -77°; C5-C6-C7-C8 -55°; C9-C10-N11-H23 -27°; N4-C5-O14-C15 1°	0.000
2	C2-C3-N4-C5 -78°; N4-C5-C6-C7 -78°; C5-C6-C7-C8 133°; C9-C10-N11-H23 27°; N4-C5-O14-C15 0°	0.000
3	C2-C3-N4-C5 -97°; N4-C5-C6-C7 70°; C5-C6-C7-C8 -127°; C9-C10-N11-H23 -156°; N4-C5-O14-C15 -1°	0.039
4	C2-C3-N4-C5 -81°; N4-C5-C6-C7 126°; C5-C6-C7-C8 -75°; C9-C10-N11-H23 -27°; N4-C5-O14-C15 -2°	0.050

C#CC/N=C(\Cc1ccco1)OC

conformer	shape	energy above the lowest (eV)
1	C2-C3-N4-C5 -78°; N4-C5-C6-C7 -97°; C5-C6-C7-C8 -108°; N4-C5-O12-C13 2°	0.000
2	C2-C3-N4-C5 80°; N4-C5-C6-C7 83°; C5-C6-C7-C8 -1°; N4-C5-O12-C13 -1°	0.002
3	C2-C3-N4-C5 -66°; N4-C5-C6-C7 101°; C5-C6-C7-C8 25°; N4-C5-O12-C13 -2°	0.040

C#CC/N=C(/Cc1cccs1)OC

conformer	shape	energy above the lowest (eV)
1	C2-C3-N4-C5 -78°; N4-C5-C6-C7 -103°; C5-C6-C7-C8 27°; N4-C5-O12-C13 -175°	0.000
2	C2-C3-N4-C5 179°; N4-C5-C6-C7 104°; C5-C6-C7-C8 -34°; N4-C5-O12-C13 175°	0.029
3	C2-C3-N4-C5 -176°; N4-C5-C6-C7 -104°; C5-C6-C7-C8 35°; N4-C5-O12-C13 -176°	0.030
4	C2-C3-N4-C5 -77°; N4-C5-C6-C7 -103°; C5-C6-C7-C8 -139°; N4-C5-O12-C13 -178°	0.033
5	C2-C3-N4-C5 180°; N4-C5-C6-C7 -105°; C5-C6-C7-C8 -140°; N4-C5-O12-C13 -176°	0.039